Conformers of CC(C)[C@H]1C=C[C@H](c2ccco2)C=C1 (computed, isolated molecules, atoms numbered as in the SMILES, hydrogens last, ±0.1 kcal/mol):

conformer	shape	relative energy (kcal/mol)
1	C1-C2-C4-C5 67°; C6-C7-C8-C9 -102°	0.00
2	C1-C2-C4-C5 66°; C6-C7-C8-C9 -104°	0.01
3	C1-C2-C4-C5 -65°; C6-C7-C8-C9 118°	0.33
4	C1-C2-C4-C5 179°; C6-C7-C8-C9 118°	1.32
5	C1-C2-C4-C5 179°; C6-C7-C8-C9 -62°	1.64